## Calculated reaction thermochemistry (isolated molecules, 298.15 K, machine-learned potential, ±0.6 kcal/mol)

| reaction | ΔH (kcal/mol) |
| --- | --- |
| CN(C)C=CC(C)(C)C + chlorine, ClCl ⇌ CN(C)C=CC(C)(C)CCl + hydrogen chloride, Cl | -29.5 |
| CN(C)C=CC(C)(C)C + methane, C ⇌ isobutane, CC(C)C + CC=CN(C)C | 4.4 |
| CN(C)C=CC(C)(C)C + hydrogen chloride, Cl ⇌ CN(C)CC(Cl)C(C)(C)C | -9.0 |
| CN(C)C=CC(C)(C)C + hydrogen bromide, Br ⇌ CN(C)CC(Br)C(C)(C)C | -10.9 |
| CN(C)C=CC(F)(F)F + hydrogen chloride, Cl ⇌ CN(C)C(Cl)CC(F)(F)F | -13.8 |
| CN(C)C=CC(F)(F)F + water, O ⇌ CN(C)C(O)CC(F)(F)F | -8.5 |
| CN(C)C=CC(F)(F)F + methane, C ⇌ C=CN(C)C + CC(F)(F)F | 2.6 |
| CN(C)C=CC(F)(F)F + chlorine, ClCl ⇌ CN(C=CC(F)(F)F)CCl + hydrogen chloride, Cl | -31.8 |
| CN(C)C=CC(F)F + hydrogen bromide, Br ⇌ CN(C)CC(Br)C(F)F | -8.5 |
| CN(C)C=CC(F)F + 1,3-butadiene, C=CC=C ⇌ CN(C)C1CC=CCC1C(F)F | -33.4 |
| CN(C)C=CC(F)F + chlorine, ClCl ⇌ CN(C=CC(F)F)CCl + hydrogen chloride, Cl | -32.2 |
| CN(C)C=CC(F)F + hydrogen chloride, Cl ⇌ CN(C)CC(Cl)C(F)F | -6.4 |
| CN(C)C=CC(N)=O + water, O ⇌ CN(C)C=CC(=O)O + ammonia, N | -0.7 |
| CN(C)C=CC(N)=O + methane, C ⇌ C=CN(C)C + acetamide, CC(N)=O | 8.7 |
| CN(C)C=CC(N)=O + hydrogen bromide, Br ⇌ CN(C)C(Br)CC(N)=O | -14.3 |
| CN(C)C=CC(N)=O + hydrogen chloride, Cl ⇌ CN(C)C(Cl)CC(N)=O | -11.4 |
| CN(C)C=CC1CCC1 + hydrogen bromide, Br ⇌ CN(C)CC(Br)C1CCC1 | -13.1 |
| CN(C)C=CC1CCC1 + methane, C ⇌ C=CN(C)C + methylcyclobutane, CC1CCC1 | 4.3 |
| CN(C)C=CC1CCC1 + water, O ⇌ CN(C)C(O)CC1CCC1 | -9.5 |
| CN(C)C=CC1CCC1 + hydrogen chloride, Cl ⇌ CN(C)C(Cl)CC1CCC1 | -16.3 |
| CN(C)C=CC1CO1 + 1,3-butadiene, C=CC=C ⇌ CN(C)C1CC=CCC1C1CO1 | -32.9 |
| CN(C)C=CC1CO1 + chlorine, ClCl ⇌ CN(C)C=CC1OC1Cl + hydrogen chloride, Cl | -31.7 |
| CN(C)C=CC1CO1 + water, O ⇌ CN(C)C(O)CC1CO1 | -9.4 |
| CN(C)C=CC1CO1 + water, O ⇌ CN(C)C=CC(O)CO | -22.3 |
| CN(C)C=CC=O + hydrogen bromide, Br ⇌ CN(C)C(Br)CC=O | -10.3 |
| CN(C)C=CC=O + bromine, BrBr ⇌ CN(C)C(Br)C(Br)C=O | -19.6 |
| CN(C)C=CC=O + methane, C ⇌ formaldehyde, C=O + CC=CN(C)C | 18.8 |
| CN(C)C=CC=O + water, O ⇌ CN(C)C(O)CC=O | -3.0 |
| CN(C)C=CC=[N+]=[N-] + hydrogen chloride, Cl ⇌ CN(C)CC(Cl)C=[N+]=[N-] | -7.1 |
| CN(C)C=CC=[N+]=[N-] + methane, C ⇌ diazomethane, C=[N+]=[N-] + CC=CN(C)C | 6.6 |
| CN(C)C=CC=[N+]=[N-] + chlorine, ClCl ⇌ CN(C=CC=[N+]=[N-])CCl + hydrogen chloride, Cl | -33.4 |
| CN(C)C=CC=[N+]=[N-] + bromine, BrBr ⇌ CN(C)C(Br)C(Br)C=[N+]=[N-] | -26.3 |
| CN(C)C=CCC#N + water, O ⇌ CN(C)CC(O)CC#N | -8.6 |
| CN(C)C=CCC#N + 1,3-butadiene, C=CC=C ⇌ CN(C)C1CC=CCC1CC#N | -35.6 |
| CN(C)C=CCC#N + hydrogen bromide, Br ⇌ CN(C)C(Br)CCC#N | -19.5 |
| CN(C)C=CCC#N + methane, C ⇌ C=CN(C)C + CCC#N | 3.7 |
| CN(C)C=CCCl + water, O ⇌ CN(C)CC(O)CCl | -7.5 |
| CN(C)C=CCCl + water, O ⇌ CN(C)C=CCO + hydrogen chloride, Cl | 6.2 |
| CN(C)C=CCCl + hydrogen chloride, Cl ⇌ CN(C)CC(Cl)CCl | -8.8 |
| CN(C)C=CCCl + bromine, BrBr ⇌ CN(C)C(Br)C(Br)CCl | -26.1 |
| CN(C)C=CCO ⇌ CN(C)C=CC=O + hydrogen, [H][H] | 9.4 |
| CN(C)C=CCO + 1,3-butadiene, C=CC=C ⇌ CN(C)C1CC=CCC1CO | -36.1 |
| CN(C)C=CCO + methane, C ⇌ CC=CN(C)C + methanol, CO | 6.6 |
| CN(C)C=CCO + water, O ⇌ CN(C)CC(O)CO | -9.6 |
| CN(C)C=CCl + bromine, BrBr ⇌ CN(C)C(Br)C(Cl)Br | -25.2 |
| CN(C)C=CCl + hydrogen chloride, Cl ⇌ CN(C)CC(Cl)Cl | -8.1 |
| CN(C)C=CCl + hydrogen, [H][H] ⇌ CN(C)CCCl | -25.7 |
| CN(C)C=CCl + hydrogen bromide, Br ⇌ CN(C)CC(Cl)Br | -9.7 |